Heats of reaction (computed, gas phase, 298.15 K, machine-learned potential, ±2 kJ/mol)

reaction: type | reaction enthalpy (kJ/mol) | ΔG (kJ/mol)
C#CCCC(C)S + hydrogen, [H][H] → C=CCCC(C)S: hydrogenation of the C#C bond to C=C | -165.9 | -129.2
C#CCCC(C)S + chlorine, ClCl → C#CC(Cl)CC(C)S + hydrogen chloride, Cl: chlorination of a saturated carbon | -112.1 | -109.9
C#CCCC(C)S + methane, C → C#CCCCS + ethane, CC: exchange of groups with methane | 19.5 | 15.6
C#CCCC(C)S + chlorine, ClCl → C#CCCC(C)(S)Cl + hydrogen chloride, Cl: chlorination of a saturated carbon | -121.8 | -119.1
C#CCCC(C)[N+](=O)[O-] + hydrogen, [H][H] → C=CCCC(C)[N+](=O)[O-]: hydrogenation of the C#C bond to C=C | -169.3 | -132.3
C#CCCC(C)[N+](=O)[O-] + chlorine, ClCl → C#CCCC(CCl)[N+](=O)[O-] + hydrogen chloride, Cl: chlorination of a saturated carbon | -107.3 | -105.2
C#CCCC(C)[N+](=O)[O-] + methane, C → C#CCCC[N+](=O)[O-] + ethane, CC: exchange of groups with methane | 25.5 | 21.6
C#CCCC(C)[N+](=O)[O-] + chlorine, ClCl → C#CCC(Cl)C(C)[N+](=O)[O-] + hydrogen chloride, Cl: chlorination of a saturated carbon | -114.5 | -111.3
C=CC(C)CCC#N + water, O → CC(CCO)CCC#N: addition of water to the C=C bond | -28.0 | 17.4
C=CC(C)CCC#N + hydrogen chloride, Cl → CC(Cl)C(C)CCC#N: addition of hydrogen chloride to the C=C bond | -68.1 | -21.8
C=CC(C)CCC#N + water, O → CC(O)C(C)CCC#N: addition of water to the C=C bond | -47.4 | 0.9
C=CC(C)CCC#N + water, O → C=CC(C)CCC(N)=O: addition of water to the C≡N bond | -70.1 | -23.6
C=CC(C)CCC(=O)O + chlorine, ClCl → C=CC(C)C(Cl)CC(=O)O + hydrogen chloride, Cl: chlorination of a saturated carbon | -123.0 | -121.0
C=CC(C)CCC(=O)O + water, O → CC(O)C(C)CCC(=O)O: addition of water to the C=C bond | -44.2 | 3.7
C=CC(C)CCC(=O)O + hydrogen, [H][H] → CCC(C)CCC(=O)O: hydrogenation of the C=C bond | -119.0 | -82.7
C=CC(C)CCC(=O)O + hydrogen chloride, Cl → CC(CCCl)CCC(=O)O: addition of hydrogen chloride to the C=C bond | -56.6 | -12.0